Bond lengths and angles (computed, isolated molecules, atoms numbered as in the SMILES, hydrogens last)

CC(C)[C@H]1c2cncnc2C[C@H]1[C@@H](O)N(C)C:

bond: length (Å)
- C1-C2: 1.526
- C2-C3: 1.525
- C2-C4: 1.544
- C4-C5: 1.507
- C5:C6: 1.383
- C6:N7: 1.341
- N7:C8: 1.331
- C8:N9: 1.339
- N9:C10: 1.328
- C10-C11: 1.500
- C11-C12: 1.539
- C12-C13: 1.518
- C13-O14: 1.432
- C13-N15: 1.442
- N15-C16: 1.453
- N15-C17: 1.455
- C12-C4: 1.561
- C10:C5: 1.395

angle: value (degrees)
- C1-C2-C3: 109.5
- C1-C2-C4: 114.2
- C3-C2-C4: 110.3
- C2-C4-C5: 113.0
- C2-C4-C12: 116.3
- C5-C4-C12: 100.8
- C4-C5-C6: 132.4
- C4-C5-C10: 111.2
- C6-C5-C10: 116.4
- C5-C6-N7: 121.4
- C6-N7-C8: 116.5
- N7-C8-N9: 127.5
- C8-N9-C10: 114.4
- N9-C10-C11: 125.2

CC(C)[C@H]1c2cncnc2C[C@@H]1[C@H](O)N(C)C:

bond: length (Å)
- C1-C2: 1.524
- C2-C3: 1.525
- C2-C4: 1.540
- C4-C5: 1.505
- C5:C6: 1.384
- C6:N7: 1.341
- N7:C8: 1.331
- C8:N9: 1.338
- N9:C10: 1.329
- C10-C11: 1.499
- C11-C12: 1.542
- C12-C13: 1.525
- C13-O14: 1.433
- C13-N15: 1.440
- N15-C16: 1.455
- N15-C17: 1.451
- C12-C4: 1.557
- C10:C5: 1.393

angle: value (degrees)
- C1-C2-C3: 110.2
- C1-C2-C4: 111.4
- C3-C2-C4: 113.1
- C2-C4-C5: 114.2
- C2-C4-C12: 112.8
- C5-C4-C12: 102.6
- C4-C5-C6: 132.3
- C4-C5-C10: 111.3
- C6-C5-C10: 116.4
- C5-C6-N7: 121.4
- C6-N7-C8: 116.5
- N7-C8-N9: 127.5
- C8-N9-C10: 114.4
- N9-C10-C11: 125.0